Calculated positions (bohr) and forces (hartree/bohr, ±0.00018), distorted molecules. Atoms in the order of the SMILES, hydrogens last

## C#C/C=C\C=C/N

Energy above the relaxed shape: 0.1799 hartree

14
positions, forces
C -2.764 2.954 5.312 0.0269 -0.2795 -0.2007
C -2.738 0.612 3.925 0.0055 0.2079 0.1197
C -2.087 -1.278 2.250 -0.1323 -0.0864 0.1367
C -0.623 -1.466 0.406 0.0864 0.0456 -0.0966
C 0.932 0.786 -0.308 0.0268 -0.1378 -0.1611
C 2.283 0.698 -2.860 -0.0446 0.0262 0.1610
N 2.888 -1.524 -3.983 -0.0086 -0.0077 -0.0600
H -3.035 4.264 6.498 -0.0245 0.0936 0.0888
H -3.359 -3.346 3.108 0.0375 0.0593 -0.0344
H -0.753 -3.099 -0.780 0.0105 -0.0066 -0.0019
H 0.873 2.390 0.552 -0.0074 0.0960 0.0564
H 3.530 2.326 -2.871 0.0029 -0.0036 -0.0225
H 3.312 -0.925 -5.798 0.0037 -0.0229 0.0086
H 1.402 -2.804 -4.144 0.0171 0.0160 0.0061

## C=C(N)/C=C/CO

Energy above the relaxed shape: 0.2948 hartree

16
positions, forces
C -2.900 1.695 -3.851 0.1764 0.0764 0.1526
C -1.846 0.127 -1.510 -0.1998 0.0582 -0.2601
N -3.256 -1.893 -1.686 0.0360 -0.1341 0.1808
C -0.197 1.073 -0.113 0.1530 -0.0134 0.1422
C 1.137 -0.485 1.558 -0.1133 -0.0641 0.0039
C 2.759 0.387 3.515 0.0641 -0.0466 -0.1132
O 4.967 -1.500 2.597 -0.1304 -0.0253 0.2322
H -1.664 3.529 -4.194 -0.0322 -0.0403 0.0011
H -4.088 1.122 -5.067 -0.0884 -0.0461 -0.0846
H -3.424 -3.044 0.525 0.0092 0.0403 -0.0838
H -4.735 -2.556 -2.490 -0.0353 0.0109 -0.0369
H 0.806 2.735 -0.194 -0.0012 0.0503 -0.0208
H 0.275 -2.552 1.788 0.0256 0.0430 -0.0053
H 3.203 2.085 2.551 0.0189 0.0403 0.0365
H 2.403 -0.270 5.315 0.0001 0.0074 0.0398
H 5.885 -1.396 1.342 0.1172 0.0431 -0.1843

## O=C(O)[C@H](Cl)CCF

Energy above the relaxed shape: 0.0342 hartree

14
positions, forces
O 4.196 0.004 -1.971 0.0279 -0.0294 -0.0216
C 3.002 1.434 -0.776 -0.0440 0.0395 0.0342
O 3.543 3.899 -0.399 0.0703 -0.0013 -0.0193
C 0.476 0.893 0.515 -0.0032 -0.0232 0.0006
Cl 1.050 0.486 3.910 0.0007 -0.0005 -0.0160
C -0.722 -1.604 -0.710 -0.0560 0.1167 0.0552
C -3.394 -1.845 0.468 0.0298 -0.0853 -0.0054
F -4.929 0.051 -0.072 -0.0174 0.0300 -0.0083
H 5.424 4.047 -1.004 -0.0561 0.0016 0.0152
H -0.757 2.573 0.461 0.0053 -0.0117 -0.0057
H -0.808 -1.039 -2.597 -0.0024 -0.0087 -0.0361
H 0.381 -3.035 -0.198 0.0447 -0.0635 0.0099
H -4.130 -3.702 -0.373 -0.0008 0.0261 0.0105
H -3.296 -2.202 2.540 0.0011 0.0098 -0.0133

## CC(=O)/C=N/Cc1ccccc1

Energy above the relaxed shape: 0.0202 hartree

23
positions, forces
C -5.445 0.339 4.370 0.0006 -0.0003 -0.0004
C -3.843 -1.966 4.759 -0.0002 -0.0002 0.0011
O -3.856 -3.205 6.691 0.0000 0.0005 -0.0008
C -2.131 -2.769 2.658 0.0004 -0.0002 -0.0005
N -2.141 -1.611 0.558 -0.0041 -0.0033 0.0033
C -0.385 -2.503 -1.370 -0.0349 -0.0159 -0.0010
C 1.181 -0.406 -2.120 0.1376 -0.0116 0.0408
C 0.591 1.702 -3.363 -0.0424 0.0198 -0.0217
C 2.243 3.658 -3.929 0.0180 0.0044 0.0025
C 4.762 3.515 -3.180 -0.0114 0.0084 -0.0074
C 5.613 1.408 -1.867 -0.0085 -0.0165 0.0060
C 3.950 -0.549 -1.300 -0.0480 0.0111 -0.0180
H -4.230 1.975 4.077 0.0000 0.0001 0.0000
H -6.574 0.134 2.664 -0.0002 -0.0001 -0.0001
H -6.640 0.617 6.010 -0.0002 0.0001 0.0003
H -0.922 -4.393 3.080 -0.0002 0.0003 0.0001
H -1.507 -3.009 -3.023 -0.0051 -0.0059 0.0016
H 0.655 -4.179 -0.746 0.0033 0.0041 -0.0016
H -1.372 1.817 -3.929 -0.0020 0.0074 -0.0043
H 1.571 5.294 -4.950 -0.0004 -0.0008 0.0003
H 6.048 5.041 -3.619 -0.0004 -0.0001 -0.0002
H 7.566 1.287 -1.279 0.0001 -0.0006 0.0002
H 4.615 -2.184 -0.266 -0.0021 -0.0008 -0.0003

## COC(=O)/C(O)=C\C(=O)CN(C)C

Energy above the relaxed shape: 0.0162 hartree

26
positions, forces
C -5.935 3.539 0.254 -0.0347 -0.0527 0.0020
O -3.384 2.823 0.059 0.0049 -0.0130 -0.0092
C -1.868 4.651 -0.584 0.0060 0.0285 0.0024
O -2.434 6.889 -0.593 -0.0021 -0.0106 -0.0025
C 0.790 3.948 -1.060 0.0289 0.0019 -0.0010
O 2.402 5.929 -0.647 0.0075 -0.0278 -0.0055
C 1.778 1.690 -1.721 0.0132 0.0194 0.0081
C 0.238 -0.484 -2.443 0.0471 -0.0330 0.0208
O -1.582 -0.422 -3.740 -0.0410 0.0068 -0.0244
C 1.393 -3.077 -1.669 -0.0150 -0.0080 -0.0462
N 2.517 -3.068 0.703 0.0018 0.0018 0.0519
C 4.033 -5.323 1.209 -0.0004 0.0151 -0.0239
C 0.567 -2.799 2.693 0.0049 -0.0040 -0.0053
H -6.987 1.666 0.637 0.0166 0.0336 -0.0040
H -6.718 4.354 -1.438 0.0053 0.0027 -0.0090
H -6.160 4.815 1.755 -0.0052 0.0161 0.0211
H 1.429 7.403 -0.390 -0.0156 0.0161 0.0030
H 3.885 1.497 -1.701 -0.0244 0.0012 -0.0009
H -0.148 -4.541 -1.964 0.0122 0.0115 0.0035
H 2.913 -3.503 -3.083 -0.0131 0.0042 0.0059
H 2.928 -7.017 1.060 -0.0103 -0.0143 0.0010
H 4.828 -5.206 3.055 0.0077 0.0014 0.0125
H 5.518 -5.453 -0.228 0.0001 0.0013 0.0054
H -0.625 -1.158 2.340 0.0047 0.0033 0.0008
H 1.423 -2.687 4.567 0.0014 0.0038 -0.0042
H -0.720 -4.419 2.723 -0.0003 -0.0052 -0.0022

## CC#C[C@@H]1C=C[C@@H](CC#N)C=C1

Energy above the relaxed shape: 0.3151 hartree

23
positions, forces
C -0.281 1.262 8.578 0.0751 -0.0457 0.0232
C 0.025 1.748 5.964 -0.0083 -0.0126 0.1011
C -0.318 1.940 3.814 0.0173 0.0095 -0.0833
C -0.044 2.116 1.215 -0.0669 0.0604 -0.1405
C -2.579 0.950 -0.026 -0.0420 -0.0197 -0.0006
C -2.982 -0.697 -1.954 0.3880 0.2076 0.0735
C 0.148 -1.335 -3.034 -0.1261 -0.1253 -0.0546
C -0.154 -1.155 -6.177 -0.0420 0.0024 0.0966
C 1.848 -2.059 -7.382 0.1865 -0.0900 -0.0790
N 3.700 -3.116 -8.209 -0.0773 0.0469 0.0304
C 2.438 -0.391 -2.084 -0.2408 0.1160 0.1405
C 2.416 1.485 -0.380 -0.0396 -0.0276 0.0776
H 1.577 0.382 9.356 -0.0225 0.0048 -0.0184
H -1.601 -0.131 9.132 -0.0233 -0.0064 -0.0011
H -0.183 2.802 9.751 -0.0173 0.0452 0.0232
H -0.619 4.357 0.410 0.0226 -0.0503 0.0324
H -4.520 1.308 0.771 0.0281 0.0125 0.0144
H -4.293 -1.607 -2.175 -0.2527 -0.1758 -0.0592
H 0.070 -3.802 -2.450 0.0103 0.0671 -0.0247
H -1.575 -2.381 -6.851 -0.0365 -0.0013 0.0018
H -0.333 0.752 -6.536 -0.0186 0.0413 -0.0107
H 3.860 -0.718 -2.796 0.2606 -0.0763 -0.1310
H 3.900 1.629 0.990 0.0253 0.0170 -0.0114